Distorted molecules, calculated positions (bohr) and forces (hartree/bohr, ±0.00018). Atoms in the order of the SMILES, hydrogens last

**O=CC[SiH2]O**

Energy above the relaxed shape: 0.0871 hartree

atom,x (bohr),y (bohr),z (bohr),Fx (hartree/bohr),Fy (hartree/bohr),Fz (hartree/bohr)
O1,1.420,1.050,3.482,0.0084,-0.0059,0.0027
C2,0.013,2.063,1.978,-0.0186,0.0177,0.0111
C3,-1.669,0.625,0.236,-0.0118,0.0298,0.0381
Si4,0.865,-0.764,-1.505,-0.0978,-0.0654,-0.1173
O5,2.257,-3.013,-0.267,0.0414,-0.0195,0.0447
H6,0.015,4.138,1.803,0.0025,0.0007,-0.0014
H7,-2.967,1.865,-0.770,0.0053,-0.0026,-0.0044
H8,-2.735,-0.766,1.324,0.0053,-0.0039,-0.0052
H9,1.814,0.528,-3.593,0.0252,0.0291,-0.0113
H10,-1.166,-2.906,-3.587,0.0271,0.0347,0.0252
H11,2.621,-2.325,1.377,0.0130,-0.0146,0.0178

**CS(=O)(=O)c1ccc(-c2ccc(F)cc2)s1**

Energy above the relaxed shape: 0.0746 hartree

atom,x (bohr),y (bohr),z (bohr),Fx (hartree/bohr),Fy (hartree/bohr),Fz (hartree/bohr)
C1,-3.073,-6.716,-4.294,-0.0423,0.0518,-0.0106
S2,-4.475,-3.387,-4.874,0.1036,-0.0888,0.1287
O3,-3.252,-2.546,-6.959,0.0379,0.0518,-0.1132
O4,-7.014,-3.661,-4.465,-0.0920,0.0107,0.0074
C5,-2.844,-1.778,-2.241,-0.0746,-0.0323,-0.0294
C6,-4.097,-1.353,-0.027,-0.0626,-0.0174,0.0031
C7,-2.724,0.135,1.610,0.0655,0.0264,0.0034
C8,-0.303,0.752,0.540,-0.0106,-0.0074,0.0061
C9,1.884,2.139,1.709,-0.0456,-0.0091,-0.0489
C10,2.075,2.203,4.259,0.0182,-0.0175,0.0082
C11,4.158,3.408,5.197,0.0038,0.0104,0.1117
C12,5.680,4.835,3.800,0.0445,0.0560,-0.0232
F13,7.582,6.403,4.906,-0.0350,-0.0355,-0.0171
C14,5.299,5.086,1.196,0.0223,-0.0107,0.0218
C15,3.472,3.595,0.146,-0.0137,0.0048,-0.0088
S16,-0.021,-0.565,-2.514,0.0288,0.0260,0.0218
H17,-1.094,-6.437,-4.316,0.0188,-0.0040,-0.0021
H18,-3.842,-7.276,-2.502,0.0001,-0.0074,0.0055
H19,-3.891,-7.687,-5.891,0.0050,-0.0108,-0.0016
H20,-6.187,-2.020,0.284,0.0467,0.0137,-0.0070
H21,-3.155,0.855,3.489,-0.0061,-0.0057,-0.0070
H22,1.006,1.029,5.511,-0.0095,-0.0012,0.0002
H23,4.469,3.516,7.387,-0.0051,-0.0059,-0.0449
H24,6.653,6.161,0.164,0.0005,0.0094,-0.0099
H25,3.075,3.812,-1.866,0.0013,-0.0073,0.0059

**C/N=C(\CCOC)c1ccc(F)cc1**

Energy above the relaxed shape: 0.0843 hartree

atom,x (bohr),y (bohr),z (bohr),Fx (hartree/bohr),Fy (hartree/bohr),Fz (hartree/bohr)
C1,-1.596,0.242,5.605,0.0520,-0.0342,-0.0196
N2,-1.629,1.453,3.212,-0.0115,0.0062,-0.0417
C3,-1.538,0.223,1.064,0.0069,-0.0211,0.0811
C4,-1.256,-2.576,1.019,0.0466,-0.0207,0.0472
C5,1.576,-3.522,0.590,-0.0482,0.0884,-0.0350
O6,3.119,-2.730,2.539,-0.0411,-0.0073,0.0041
C7,5.518,-3.480,2.065,0.0615,0.1598,0.0267
C8,-1.583,1.594,-1.226,-0.0014,0.0033,-0.0546
C9,-1.705,0.355,-3.717,-0.0006,0.0926,0.0384
C10,-1.826,1.940,-5.878,0.0123,-0.0809,0.0572
C11,-1.567,4.411,-5.616,-0.0220,0.0515,-0.0035
F12,-1.748,5.746,-7.764,0.0062,0.0121,-0.0059
C13,-1.601,5.672,-3.348,0.0150,-0.0022,0.0499
C14,-1.515,4.211,-0.995,-0.0081,-0.0070,-0.1414
H15,-1.566,1.538,7.045,0.0070,0.0398,0.0312
H16,-3.128,-0.885,6.098,-0.0348,-0.0265,-0.0050
H17,0.136,-0.974,5.791,-0.0140,0.0095,0.0007
H18,-1.851,-3.535,2.794,0.0001,0.0145,-0.0085
H19,-2.347,-3.378,-0.365,-0.0267,-0.0205,-0.0391
H20,2.080,-2.608,-1.286,0.0074,-0.0030,0.0183
H21,1.560,-5.392,0.136,0.0033,-0.0616,0.0031
H22,5.775,-5.283,1.862,0.0139,-0.1078,-0.0148
H23,6.621,-2.682,3.803,-0.0118,-0.0227,-0.0311
H24,6.303,-2.263,0.397,-0.0089,-0.0288,0.0207
H25,-1.673,-1.582,-3.778,-0.0027,-0.0411,-0.0081
H26,-1.899,0.980,-7.564,-0.0030,-0.0095,-0.0426
H27,-1.496,7.759,-3.312,-0.0019,-0.0167,-0.0006
H28,-1.297,5.124,0.618,0.0045,0.0340,0.0728

**CSC[C@H](N=O)c1ccc(C)cc1**

Energy above the relaxed shape: 0.0416 hartree

atom,x (bohr),y (bohr),z (bohr),Fx (hartree/bohr),Fy (hartree/bohr),Fz (hartree/bohr)
C1,3.334,2.451,2.937,0.0271,-0.0284,0.0342
S2,1.892,1.074,5.742,-0.0063,-0.0124,-0.0191
C3,1.304,-2.130,4.520,-0.0087,-0.0033,0.0462
C4,-1.216,-2.557,3.010,0.0671,-0.0503,0.0392
N5,-1.137,-5.372,2.752,-0.0264,-0.0245,0.0015
O6,-2.994,-6.477,3.623,0.0267,0.0220,-0.0101
C7,-1.086,-1.367,0.626,-0.0212,0.0510,-0.0413
C8,0.638,-1.853,-1.251,0.0223,-0.0196,-0.0546
C9,0.746,-0.558,-3.640,-0.0765,0.0350,0.0744
C10,-1.016,1.520,-3.936,0.0268,-0.0109,0.0043
C11,-0.940,2.970,-6.402,-0.0404,-0.0276,-0.0187
C12,-2.647,2.198,-1.916,0.0220,-0.0215,-0.0199
C13,-2.708,0.682,0.268,0.0125,0.0186,-0.0390
H14,2.154,2.517,1.389,-0.0286,0.0040,-0.0304
H15,4.985,1.277,2.488,-0.0029,0.0064,-0.0002
H16,3.927,4.260,3.533,0.0075,0.0212,0.0018
H17,1.368,-3.295,6.338,-0.0094,0.0119,-0.0241
H18,2.913,-2.803,3.492,0.0078,0.0011,-0.0121
H19,-2.726,-2.140,4.146,-0.0413,0.0176,0.0231
H20,1.804,-3.542,-1.168,0.0022,0.0033,0.0077
H21,1.787,-1.135,-5.171,0.0292,-0.0141,-0.0278
H22,0.891,3.105,-7.200,0.0207,-0.0039,-0.0049
H23,-2.190,1.934,-7.900,0.0210,0.0190,0.0260
H24,-1.620,4.878,-6.277,-0.0079,0.0074,0.0052
H25,-3.830,3.846,-2.240,-0.0018,-0.0045,0.0084
H26,-3.966,1.294,1.637,-0.0214,0.0026,0.0302